Geometry of O=S(=O)(N[C@@H]1CO[C@H]2SCC[C@@H]2C1)c1nc2c(s1)CCS2, C12H16N2O3S4 (calculated, isolated molecules, Å, at the energy minimum)

Rotational constants (GHz): 0.328, 0.133, 0.107

37
O=S(=O)(N[C@@H]1CO[C@H]2SCC[C@@H]2C1)c1nc2c(s1)CCS2 C12H16N2O3S4
H -3.976 -3.936 -1.148
C 1.891 1.741 0.684
H -0.433 0.444 0.945
C 1.979 3.063 -1.309
H 0.911 3.800 -3.000
S -4.221 -2.367 0.668
C -2.583 -1.948 1.320
C 2.899 3.061 -3.507
C -1.301 -0.558 2.623
N 2.352 1.002 -0.291
O -2.591 -0.752 2.061
C 2.397 1.765 -1.416
O 0.779 1.995 2.954
H -2.241 -2.761 1.975
S 2.854 1.288 -3.040
H -1.509 -3.023 -1.715
H 3.916 3.414 -3.349
S 1.741 1.140 2.343
N 1.090 -0.331 2.174
C -0.227 -0.453 1.538
H -1.338 0.361 3.202
H 0.076 -2.551 1.154
S 1.472 3.365 0.292
H -1.976 -0.935 -0.420
H 2.228 4.867 -2.500
C -3.535 -2.970 -0.921
H 0.457 -1.498 -0.218
O 3.046 0.962 2.877
C -2.014 -3.040 -0.749
H -1.047 -1.390 3.292
C -0.244 -1.660 0.603
H 2.645 3.149 -4.560
H 1.786 -0.997 1.865
C 1.925 3.826 -2.594
C -1.669 -1.842 0.111
H -1.735 -3.963 -0.236
H -3.802 -2.267 -1.708